## Tautomeric equilibria (calculated, isolated molecules, 298.15 K, ±0.4 kcal/mol)

tautomer A       tautomer B       ΔH (A to B) (kcal/mol)  ΔG (A to B) (kcal/mol)  B at equilibrium (%)
CC(C)C=C(O)OCCO  CC(C)CC(=O)OCCO  -26.9                   -26.7                   >99
N#CCC(CF)=NO     N#CCC(CF)N=O     17.3                    16.8                    <1